Isomers (calculated, isolated molecules, 298.15 K):

**C4H8O2S2 (±1.5 kJ/mol)**

| isomer | relative enthalpy (kJ/mol) |
| --- | --- |
| CCSSCC(=O)O | 0 |
| CSSCOC(C)=O | 31 |
| CC(=O)OCSCS | 52 |
| CSCOC(=O)CS | 69 |
| CS(=O)(=O)C/C=C\S | 142 |
| C[S@@](=O)CC(=O)CS | 146 |
| CS(=O)(=O)/C=C/CS | 159 |
| C[S@@](=O)/C=C\[C@H](O)S | 206 |

**C11H14ClN5O (±1.2 kJ/mol)**

| isomer | relative enthalpy (kJ/mol) |
| --- | --- |
| CO[C@@H]1NCNc2ccnc(Cl)c2C[C@H]1NC#N | 0 |
| CO[C@@H]1NCNc2ccnc(Cl)c2C[C@@H]1NC#N | 2 |

**C11H16N2O3 (±1.1 kJ/mol)**

| isomer | relative enthalpy (kJ/mol) |
| --- | --- |
| CC(C)[C@@H]1C[C@]1(CCO)/C(C#N)=C\[N+](=O)[O-] | 0 |
| CC(C)[C@@H]1C[C@@]1(CCO)/C(C#N)=C\[N+](=O)[O-] | 2 |
| CC(C)[C@@H]1C[C@@]1(CCO)/C(C#N)=C/[N+](=O)[O-] | 3 |
| CC(C)[C@@H]1C[C@]1(CCO)/C(C#N)=C/[N+](=O)[O-] | 5 |

**C7H12O3 (±0.8 kJ/mol)**

| isomer | relative enthalpy (kJ/mol) |
| --- | --- |
| O=CC[C@@H](CCO)[C@H]1CO1 | 0 |
| O=CC[C@@H](CCO)[C@@H]1CO1 | 6 |

**C7H9BN2O2 (±0.9 kJ/mol)**

| isomer | relative enthalpy (kJ/mol) |
| --- | --- |
| OB(O)C/N=C/c1ccncc1 | 0 |
| OB(O)C/N=C\c1ccncc1 | 22 |

**C6H12O2 (±0.8 kJ/mol)**

| isomer | relative enthalpy (kJ/mol) |
| --- | --- |
| O[C@@H]1CCC[C@H](O)C1 | 0 |
| O[C@@H]1CCC[C@@H](O)C1 | 5 |